Computed geometry (isolated molecules, Å, at the energy minimum)

25
C9H11BN2O2
H -2.8372 -1.0168 3.0313
H -0.2916 1.5493 -2.5847
H -3.1147 0.9584 1.5651
H 2.5465 0.9536 1.2621
N 0.9318 2.9469 -1.1426
C 1.2012 0.4899 -0.2117
H 1.1565 -1.5230 1.5589
B -0.1419 -0.4010 -2.3282
C 0.2178 -0.9885 1.5617
C 1.0355 1.8841 -0.6943
H 1.3464 -1.4451 -1.0831
H -1.2742 1.6884 0.1096
H 3.2415 0.5392 -0.1613
H 2.0329 -0.1703 -2.0810
N 2.4808 0.3250 0.4708
C 0.0641 0.1248 0.7350
C -1.1416 0.8212 0.7422
C -2.0282 -0.6986 2.3895
H -1.4732 -1.4895 -3.2050
O -0.7274 0.7266 -2.8195
C -2.1841 0.4090 1.5669
C 1.1785 -0.4318 -1.4465
H -0.6944 -2.2577 3.0237
C -0.8236 -1.3952 2.3853
O -0.7013 -1.5988 -2.6443

Structure: N#C[C@](N)(CB(O)O)c1ccccc1

22
C8H10N2S2
C -0.0657 1.1952 -1.4794
H -1.3723 2.9386 0.9500
H -0.1228 -0.4743 -2.8153
C 0.7137 -2.0575 1.2652
S -0.9481 -0.1144 2.2192
C -0.9995 2.4971 0.0413
N -1.1940 3.1135 -1.1184
N -0.6171 2.3039 -2.0268
H -0.6125 -1.3765 -0.2820
C 0.3482 -1.0899 0.1547
H 1.3220 0.5276 -2.9711
C 0.1820 0.2582 0.8398
C 0.6075 0.1152 -2.2588
H 1.7093 -1.8149 1.6400
H 0.7203 -3.0922 0.9266
H 1.1468 0.5544 1.2571
C -0.3011 1.2828 -0.1236
H -0.6356 2.5699 -2.9936
H 0.0780 -2.0005 3.3567
C -0.3362 -1.8409 2.3649
H -1.1872 -2.5044 2.2307
S 1.5642 -0.9912 -1.1772

Structure: c1n[nH]c2c1[C@H]1SCC[C@@H]1SC2

28
C13H13NO
C -2.3888 1.3653 0.3357
H -0.5281 1.7614 2.4122
C -0.2041 1.6683 1.3609
H -1.1770 -0.1897 1.1240
C 2.8745 -2.4206 -0.1716
N 4.7995 -4.1118 0.2236
C 2.1102 -0.1573 -0.4756
C 0.7942 -0.6038 -0.5982
C -2.4503 2.5323 -0.6053
C 3.9413 -3.3546 0.0456
O 0.7099 2.3314 0.9356
H 1.3582 -3.9400 -0.2245
C -1.0340 0.7136 0.5242
C 1.5621 -2.8813 -0.2920
H 4.1658 -0.7065 -0.1729
H -2.2363 2.2199 -1.6283
H -3.3916 0.0809 1.6776
H -3.4356 2.9913 -0.5879
C -3.4561 0.9265 1.0066
H -4.4205 1.4019 0.8933
H 0.0204 1.2728 -1.2671
H -1.0838 -0.0882 -1.4629
C -0.3437 0.3597 -0.7980
C 3.1475 -1.0554 -0.2650
C 0.5363 -1.9732 -0.5038
H -1.7078 3.2880 -0.3433
H -0.4799 -2.3325 -0.6063
H 2.3176 0.9016 -0.5367

Structure: C=C(C)[C@H](C=O)Cc1ccc(C#N)cc1

45
C12H29N3Si
N -0.2157 2.5618 -0.7964
H 2.6708 -4.5304 -1.9843
H -1.6419 -0.1617 3.6210
H 3.6592 -2.1070 -3.6129
H -0.0167 1.1257 3.1619
H -4.7654 1.1331 2.3494
C -1.5233 1.7097 1.7195
H 1.6200 0.7698 1.3810
H 4.0652 -1.2300 -2.1394
H 0.5490 2.8892 -1.3768
H -0.9927 2.3862 -1.4237
H 1.4531 -4.3224 -0.7276
C 0.7103 0.2980 -1.1561
H 0.3467 -1.5774 -0.1248
H -0.6823 2.7358 3.4114
C 0.1770 1.3119 -0.1289
H 0.5099 3.4466 1.4961
C 1.2545 1.6786 0.8986
H -0.0783 0.1559 -1.9036
C 0.4289 -2.5085 -3.2396
H -0.4580 -2.9300 -2.7633
H -3.3958 -0.2487 3.7278
H 0.1333 -1.5839 -3.7376
H -2.5761 -0.8816 2.2954
C 1.1678 -1.0688 -0.6391
H 2.9934 -0.5010 -3.3352
H -1.8227 2.6523 1.2560
N -2.6906 1.2488 2.4744
N 0.7983 2.5835 1.9427
C -3.9138 1.3386 1.7011
H -4.0227 2.3457 1.3015
H 1.9674 -0.9544 0.0987
C 2.2964 -3.8414 -1.2257
C -0.3537 2.0309 2.6488
C -2.5621 -0.0786 3.0474
C 3.2613 -1.4391 -2.8472
Si 1.7900 -2.2137 -1.9911
H -0.7785 -0.1956 1.0539
H 2.1030 2.1365 0.3827
H -1.8474 0.5731 -0.1120
H -3.9538 0.6258 0.8630
H 0.7552 -3.2082 -4.0105
H 1.5420 0.7815 -1.6815
H 3.0854 -3.7020 -0.4851
C -1.0463 0.7654 0.6102

Structure: CN(C)[C@H]1CNC[C@@](N)(CC[Si](C)(C)C)C1